# Geometry (computed, isolated molecules, Å, at the energy minimum)

9
C3H2BrFN2
Br 1.0194 0.3938 -2.8015
N -1.0381 -0.1148 -0.9257
H 2.0107 0.3367 0.3202
N 0.0067 -0.0769 1.0361
C -1.1463 -0.2315 0.3568
C 0.3038 0.1384 -1.1032
H 0.1232 -0.1339 2.0309
F -2.2587 -0.4811 1.0084
C 0.9794 0.1693 0.0781
SMILES: Fc1nc(Br)c[nH]1

12
C4H2F4N2
C 0.1480 -0.3840 0.0003
C 0.4367 1.4992 0.8659
F -0.5140 -2.2792 -1.1565
N -0.6083 1.6484 0.0207
C -0.8069 0.4106 -0.5554
F 1.5977 -2.0497 -0.7791
N 0.9338 0.3109 0.8999
F 0.8563 2.5275 1.5633
C 0.3843 -1.8254 -0.2714
H -1.1265 2.4921 -0.1412
F 0.2761 -2.5689 0.8306
H -1.5771 0.2184 -1.2771
SMILES: Fc1nc(C(F)(F)F)c[nH]1